Proton affinities (computed, isolated molecules, 298.15 K, ±1.9 kJ/mol)

NC(=O)c1nncs1:

| ion formed | atom | proton affinity (kJ/mol) |
| --- | --- | --- |
| NC(=O)c1n[nH+]cs1 | N | 867.8 |
| NC(=O)c1[nH+]ncs1 | N | 859.3 |
| NC(=[OH+])c1nncs1 | O | 837.6 |

NC(=O)c1nnno1:

| ion formed | atom | proton affinity (kJ/mol) |
| --- | --- | --- |
| NC(=O)c1[nH+]nno1 | N | 788.3 |
| NC(=[OH+])c1nnno1 | O | 787.9 |
| NC(=O)c1n[nH+]no1 | N | 738.0 |
| NC(=O)c1nn[nH+]o1 | N | 698.9 |

NC(=O)c1nnon1:

| ion formed | atom | proton affinity (kJ/mol) |
| --- | --- | --- |
| NC(=[OH+])c1nnon1 | O | 808.6 |
| NC(=O)c1non[nH+]1 | N | 753.7 |
| NC(=O)c1nno[nH+]1 | N | 732.9 |
| NC(=O)c1n[nH+]on1 | N | 688.6 |

NC(=O)n1ccnc1:

| ion formed | atom | proton affinity (kJ/mol) |
| --- | --- | --- |
| NC(=O)n1cc[nH+]c1 | N | 934.3 |
| NC(=[OH+])n1ccnc1 | O | 816.8 |

NC(=O)n1ccnn1:

| ion formed | atom | proton affinity (kJ/mol) |
| --- | --- | --- |
| NC(=O)n1cc[nH+]n1 | N | 881.7 |
| NC(=O)n1ccn[nH+]1 | N | 829.7 |
| NC(=[OH+])n1ccnn1 | O | 805.1 |

NC(=O)n1cnnc1N:

| ion formed | atom | proton affinity (kJ/mol) |
| --- | --- | --- |
| NC(=O)n1cn[nH+]c1N | N | 948.6 |
| NC(=O)n1c[nH+]nc1N | N | 928.7 |
| NC(=O)n1cnnc1[NH3+] | N | 838.8 |
| NC(=[OH+])n1cnnc1N | O | 830.8 |

NC(=O)n1nccn1:

| ion formed | atom | proton affinity (kJ/mol) |
| --- | --- | --- |
| NC(=O)n1ncc[nH+]1 | N | 858.4 |
| NC(=[OH+])n1nccn1 | O | 858.3 |

NC(=O)n1nncc1F:

| ion formed | atom | proton affinity (kJ/mol) |
| --- | --- | --- |
| NC(=O)n1n[nH+]cc1F | N | 859.8 |
| NC(=O)n1[nH+]ncc1F | N | 831.9 |
| NC(=[OH+])n1nncc1F | O | 807.4 |

NC(C=O)c1ccoc1:

| ion formed | atom | proton affinity (kJ/mol) |
| --- | --- | --- |
| [NH3+]C(C=O)c1ccoc1 | N | 907.9 |

NC(C=O)c1nnno1:

| ion formed | atom | proton affinity (kJ/mol) |
| --- | --- | --- |
| [NH3+]C(C=O)c1nnno1 | N | 851.7 |
| NC(C=O)c1[nH+]nno1 | N | 824.0 |
| NC(C=O)c1n[nH+]no1 | N | 771.4 |
| NC(C=O)c1nn[nH+]o1 | N | 728.7 |

NC(CO)C1CC1:

| ion formed | atom | proton affinity (kJ/mol) |
| --- | --- | --- |
| [NH3+]C(CO)C1CC1 | N | 941.8 |

NC(F)Sc1nnon1:

| ion formed | atom | proton affinity (kJ/mol) |
| --- | --- | --- |
| [NH3+]C(F)Sc1nnon1 | N | 826.3 |
| NC(F)Sc1non[nH+]1 | N | 786.6 |
| NC(F)Sc1nno[nH+]1 | N | 780.5 |
| NC(F)Sc1n[nH+]on1 | N | 721.5 |